A relaxed molecule, calculated positions (Å). Atoms in the order of the SMILES, hydrogens last

atom x y z
C1 0.758 2.820 -0.562
C2 -0.011 2.665 0.725
O3 0.397 3.086 1.791
N4 -1.206 2.020 0.632
C5 -2.001 1.816 1.811
C6 -1.444 0.825 2.819
O7 -1.760 0.806 3.964
O8 -0.465 -0.059 2.364
C9 -0.712 -0.765 1.229
O10 -1.797 -0.818 0.712
C11 0.528 -1.468 0.756
C12 0.357 -2.068 -0.619
C13 1.592 -2.691 -1.305
C14 1.075 -2.120 -2.644
C15 0.225 -1.118 -1.830
H16 1.731 2.346 -0.445
H17 0.246 2.394 -1.421
H18 0.927 3.881 -0.733
H19 -1.479 1.577 -0.225
H20 -2.109 2.750 2.357
H21 -2.985 1.459 1.520
H22 1.347 -0.747 0.774
H23 0.775 -2.228 1.501
H24 -0.473 -2.775 -0.620
H25 1.734 -3.766 -1.222
H26 2.505 -2.183 -0.991
H27 0.442 -2.840 -3.162
H28 1.804 -1.719 -3.342
H29 0.778 -0.194 -1.654
H30 -0.776 -0.881 -2.180

SMILES: CC(=O)NCC(=O)OC(=O)CC1CCC1